Distorted molecules: computed positions (Å) and forces (kJ/mol/Å, ±0.9); atoms in the order of the SMILES, hydrogens last

C#CN[C@@H](N)C(=O)O:

Energy above the relaxed shape: 28.6 kJ/mol

14
positions, forces
C -1.547 -0.507 -2.556 -408.0 -200.3 -338.9
C -0.702 -0.095 -1.873 415.4 202.0 371.5
N 0.279 0.310 -0.993 -30.1 -15.2 -97.8
C -0.024 0.205 0.407 -30.9 -32.8 79.0
N 0.016 -1.163 0.947 286.3 120.1 -40.4
C 0.999 1.050 1.171 25.3 10.8 68.3
O 1.486 2.034 0.689 5.0 2.1 11.5
O 1.271 0.630 2.440 10.4 111.0 -135.5
H -2.317 -0.883 -3.216 56.4 28.0 47.0
H 0.706 1.205 -1.208 -5.6 -11.5 -3.5
H -1.024 0.644 0.628 45.2 -36.8 9.0
H -0.819 -1.591 0.749 -214.6 -139.9 -51.3
H 0.787 -1.680 0.461 -105.1 58.9 58.0
H 0.864 -0.230 2.484 -49.5 -96.3 23.0

C/N=N/Cc1ccco1:

Energy above the relaxed shape: 22.8 kJ/mol

17
positions, forces
C -2.401 -0.293 -2.452 343.7 404.9 181.6
N -1.840 -0.726 -1.144 -45.2 -41.4 -25.4
N -0.603 -0.752 -1.107 -19.0 -2.8 -33.5
C -0.099 -1.246 0.188 -2.7 16.5 6.2
C 0.736 -0.208 0.837 4.3 1.1 3.0
C 2.073 -0.058 1.013 -2.4 -0.9 0.1
C 2.253 1.185 1.700 2.0 0.2 0.3
C 1.011 1.692 1.882 -2.9 1.8 0.5
O 0.071 0.859 1.364 -0.1 -0.9 -0.6
H -1.540 0.006 -3.109 -85.3 -50.5 25.4
H -2.954 0.648 -2.216 10.9 -83.0 -28.6
H -3.003 -0.996 -2.836 -203.9 -244.4 -124.3
H 0.530 -2.110 -0.024 -1.2 0.8 -3.4
H -0.936 -1.539 0.823 0.3 0.4 -0.3
H 2.833 -0.748 0.692 0.0 -0.6 -0.5
H 3.178 1.635 2.012 0.5 0.0 0.3
H 0.640 2.589 2.343 0.7 -1.0 -0.6

CS(=O)(=O)[C@@H](O)/C=C\C(=O)c1cccs1:

Energy above the relaxed shape: 381.6 kJ/mol

25
positions, forces
C 3.370 0.471 2.025 -282.6 239.5 356.2
S 1.625 0.845 1.618 -77.3 154.0 718.2
O 0.869 -0.343 1.403 -5.3 -127.0 4.1
O 1.165 1.751 2.787 119.6 -216.3 -374.9
C 1.593 1.626 0.104 131.3 276.4 45.3
O 2.374 0.999 -0.742 223.1 -260.5 -340.1
C 0.194 1.848 -0.197 308.1 713.0 172.6
C -0.693 1.195 -0.770 -455.1 -591.9 -308.1
C -0.508 -0.316 -1.256 197.4 368.6 52.3
O 0.647 -0.607 -1.681 -318.7 -93.5 30.9
C -1.703 -1.127 -1.221 212.7 -67.7 32.8
C -2.874 -1.061 -0.519 -25.9 764.2 116.4
C -3.774 -2.041 -0.537 585.9 -365.6 -385.6
C -3.133 -3.047 -1.279 83.5 -182.6 -15.4
S -1.389 -2.682 -1.785 -362.1 -161.0 24.7
H 3.680 0.088 1.184 194.8 -317.1 -385.3
H 3.252 -0.130 2.981 60.1 71.7 -142.6
H 3.923 1.419 2.070 -43.2 -16.5 77.8
H 2.142 2.597 0.316 -99.0 -54.3 -19.2
H 1.946 0.309 -1.357 -9.6 122.9 155.3
H 0.084 2.984 -0.062 -85.6 -171.7 16.6
H -1.711 1.538 -0.938 31.2 36.1 -0.2
H -3.241 -0.010 -0.154 106.0 -184.5 -28.1
H -4.689 -2.073 -0.242 -520.7 -9.4 196.1
H -3.518 -4.065 -1.472 31.4 73.3 0.5

COc1ccc([C@@](O)(Cc2ccco2)OC)cc1:

Energy above the relaxed shape: 56.7 kJ/mol

34
positions, forces
C -3.346 3.274 -3.045 99.9 104.5 53.6
O -3.008 3.372 -1.653 -192.0 116.1 -148.9
C -2.188 2.482 -1.183 212.4 -150.1 190.5
C -1.517 1.499 -1.900 -2.6 -31.6 -182.1
C -0.587 0.634 -1.351 -21.1 125.1 280.8
C -0.271 0.755 0.044 -100.9 -48.1 -158.5
C 0.658 -0.268 0.651 -22.0 82.1 96.8
O 1.005 0.270 1.923 -3.0 -1.7 -54.5
C -0.002 -1.628 0.809 -175.3 4.6 62.4
C 0.869 -2.688 1.362 74.2 -41.7 49.8
C 1.400 -3.856 0.860 -4.1 172.2 234.3
C 2.230 -4.384 1.902 -3.5 53.1 81.2
C 2.168 -3.518 2.972 -61.4 -35.0 -161.6
O 1.340 -2.464 2.673 -21.3 -66.5 -123.1
O 1.769 -0.494 -0.143 65.2 59.1 -24.3
C 2.552 0.693 -0.342 86.6 -173.3 -268.4
C -0.973 1.707 0.791 45.5 -14.8 68.5
C -1.884 2.560 0.185 -61.8 60.7 57.5
H -3.762 2.337 -3.315 -31.7 -96.3 -1.4
H -2.436 3.464 -3.625 -24.1 -4.8 -9.3
H -4.067 4.051 -3.222 -16.6 26.4 -5.3
H -1.665 1.397 -2.980 -15.4 11.9 39.1
H -0.093 -0.089 -1.934 46.5 -67.8 -67.2
H 1.378 -0.455 2.412 32.3 -36.4 49.8
H -0.929 -1.480 1.467 119.9 -20.8 -81.6
H -0.362 -1.919 -0.179 5.7 -18.1 10.9
H 1.226 -4.248 -0.084 -24.1 -56.2 -136.6
H 2.786 -5.299 1.868 11.9 -12.4 4.9
H 2.553 -3.514 3.958 34.2 -8.1 45.9
H 3.421 0.338 -0.996 -107.0 57.6 97.0
H 2.017 1.457 -0.895 -24.8 5.6 -1.8
H 2.903 1.077 0.556 58.9 59.6 159.1
H -0.780 1.786 1.885 -16.8 -4.6 -106.6
H -2.410 3.315 0.802 36.5 -49.9 -50.7